Bonds broken and formed (computed, isolated molecules, 298.15 K, bond dissociation enthalpies in kJ/mol, from a machine-learned potential, ±2 kJ/mol)

O=C(O)C(Br)Cc1ccccc1 + hydrogen fluoride (F) -> FC(Br)Cc1ccccc1 + formic acid (O=CO); broken C-C in O=C(O)C(Br)Cc1ccccc1 372, F-H in hydrogen fluoride (F) 570; formed C-F in FC(Br)Cc1ccccc1 468, C-H in formic acid (O=CO) 412; ΔH 942 - 880 = 62 kJ/mol